**Conformers of N#CCC(=O)/C=C/O (calculated, isolated molecules, atoms numbered as in the SMILES, hydrogens last, ±0.004 eV)**

{"conformer": "1", "shape": "C2-C3-C4-O5 -163°; C3-C4-C6-C7 178°; C6-C7-O8-H13 0°", "relative_energy_ev": 0.000}
{"conformer": "2", "shape": "C2-C3-C4-O5 -120°; C3-C4-C6-C7 1°; C6-C7-O8-H13 1°", "relative_energy_ev": 0.040}
{"conformer": "3", "shape": "C2-C3-C4-O5 -151°; C3-C4-C6-C7 178°; C6-C7-O8-H13 -180°", "relative_energy_ev": 0.044}
{"conformer": "4", "shape": "C2-C3-C4-O5 -125°; C3-C4-C6-C7 0°; C6-C7-O8-H13 177°", "relative_energy_ev": 0.076}
{"conformer": "5", "shape": "C2-C3-C4-O5 1°; C3-C4-C6-C7 0°; C6-C7-O8-H13 0°", "relative_energy_ev": 0.088}